Relaxed molecules: calculated positions (bohr); atoms in no particular order

atom	x (bohr)	y (bohr)	z (bohr)
C1	-2.105	-0.582	-4.090
C2	0.144	-0.334	2.439
H3	8.092	2.065	-1.194
C4	5.700	0.532	4.277
H5	1.579	-1.805	2.218
H6	5.090	-1.357	3.705
C7	3.510	2.307	4.566
C8	-5.759	1.942	-5.696
C9	-4.395	-2.218	-0.260
C10	-1.884	-1.524	-1.371
H11	3.970	4.098	5.449
H12	-3.560	-6.017	0.580
H13	-0.654	-3.195	-1.341
C14	6.633	1.267	0.009
C15	-3.652	1.775	-4.330
H16	-0.222	3.448	4.025
H17	-1.427	-1.145	3.514
C18	-4.945	-4.512	0.616
H19	-6.811	3.688	-5.819
H20	-5.796	-0.724	-0.216
H21	-6.483	0.333	-6.732
H22	-6.788	-4.953	1.379
H23	-0.190	-0.223	-4.769
O24	-0.713	0.457	0.023
H25	6.345	-0.719	-0.498
C26	1.147	1.948	3.758
H27	6.707	0.360	6.063
H28	4.863	2.286	-0.288
H29	-2.922	-2.083	-5.245
O30	7.495	1.480	2.527
H31	-2.974	3.410	-3.302

SMILES: C=CC[C@H](C=C)OC/C=C\COC

---

atom	x (bohr)	y (bohr)	z (bohr)
C1	-1.455	-0.267	1.106
C2	3.640	0.542	-1.819
H3	-2.797	0.039	-2.726
H4	7.257	0.342	2.983
O5	-5.879	-0.644	0.712
H6	6.106	1.144	-5.055
C7	6.613	0.500	1.064
H8	0.157	-0.254	2.351
O9	4.076	0.297	0.713
F10	-9.919	-0.963	0.318
C11	1.108	0.415	-2.809
H12	-3.995	-0.854	4.187
H13	1.037	0.638	-4.841
H14	9.814	1.086	-1.440
F15	-8.474	0.866	3.657
C16	7.813	0.866	-1.168
C17	5.883	0.895	-3.049
C18	-3.711	-0.602	2.185
C19	-1.102	0.069	-1.585
C20	-8.062	-0.968	1.975
F21	-8.117	-3.147	3.243

SMILES: FC(F)(F)O/C=C\C=C/c1ccco1

---

atom	x (bohr)	y (bohr)	z (bohr)
H1	-1.877	-5.827	-3.015
H2	3.746	3.339	-0.694
H3	-5.827	-0.149	2.153
H4	4.978	-0.369	3.217
H5	-4.697	3.389	-0.916
O6	2.215	-1.058	-2.210
C7	1.091	0.346	-0.193
H8	6.092	-0.399	0.359
H9	-4.703	2.496	3.795
C10	0.989	-3.161	-3.000
H11	-0.762	2.811	-2.925
H12	2.400	3.202	2.335
C13	-1.102	1.862	-1.140
C14	-4.161	1.030	2.451
N15	5.423	0.751	1.731
C16	3.186	2.053	0.816
H17	-2.341	-3.212	-0.742
H18	-2.708	-0.122	3.332
H19	0.528	-0.982	1.285
H20	2.056	-4.078	-4.479
C21	-1.199	-4.101	-2.174
C22	-3.324	2.183	0.009

SMILES: C=CO[C@H](/C=C\C)CN

---

atom	x (bohr)	y (bohr)	z (bohr)
C1	1.737	2.287	-2.765
H2	2.716	1.166	1.651
C3	-1.532	-4.183	2.809
C4	0.856	-0.399	-2.505
H5	0.588	6.170	-2.435
C6	-0.211	4.283	-2.269
C7	0.516	-1.196	0.213
N8	1.555	-0.274	2.167
H9	5.486	1.350	-3.734
H10	-1.770	4.110	-3.609
H11	0.249	-4.340	3.830
C12	-3.326	-2.582	4.342
H13	-1.013	4.071	-0.382
O14	-1.085	-3.171	0.353
H15	-2.602	-0.682	4.575
H16	-2.333	-6.044	2.476
C17	4.123	2.829	-3.376
H18	-3.621	-3.446	6.182
H19	4.760	4.762	-3.545
Cl20	-6.344	-2.347	2.857
H21	2.202	-1.699	-3.371
H22	-0.950	-0.671	-3.460

SMILES: C=C(C)CC(=N)OCCCl

---

atom	x (bohr)	y (bohr)	z (bohr)
H1	-0.924	2.415	4.683
C2	2.754	5.846	1.300
C3	1.097	4.410	1.918
C4	-0.874	2.608	2.630
H5	4.196	7.135	0.771
H6	1.471	-5.780	-2.602
N7	-2.725	-1.540	1.219
H8	2.982	-3.573	-1.108
H9	1.277	-0.888	1.955
H10	-1.683	-3.292	-3.966
C11	-0.462	0.056	1.433
H12	0.895	-1.212	-4.210
H13	-2.147	-3.366	1.382
N14	1.236	-4.227	-1.522
H15	-2.620	0.940	-1.989
C16	-1.525	-0.528	-1.071
H17	-2.719	3.319	2.049
C18	-0.230	-2.319	-2.873

SMILES: C#CC[C@H]1N[C@@H]1CN

---

atom	x (bohr)	y (bohr)	z (bohr)
H1	-2.581	8.436	-3.012
H2	0.945	-7.193	4.053
H3	-4.223	4.454	-2.908
H4	-2.416	-4.201	-1.899
H5	5.148	-3.753	-0.733
C6	1.598	-6.344	2.309
H7	-2.899	10.623	-0.482
H8	4.119	-6.408	-2.431
C9	-1.256	-3.359	-0.433
H10	0.949	4.290	3.314
C11	-1.640	4.675	0.239
C12	-2.880	0.806	-1.790
C13	-0.113	3.284	1.890
C14	4.242	-6.951	1.575
C15	-3.163	8.670	-1.049
H16	-5.152	8.162	-0.858
C17	-3.032	3.430	-1.610
H18	1.199	-0.368	2.978
O19	-1.635	7.215	0.593
C20	-1.371	-0.601	-0.165
H21	7.204	-6.400	-1.081
C22	0.134	-4.869	0.955
C23	0.017	0.689	1.689
O24	5.507	-8.323	2.909
H25	-3.965	-0.154	-3.235
C26	5.259	-5.807	-0.824

SMILES: COc1ccc(C=C=CC(C)=O)cc1